Reaction enthalpies from bond strengths (calculated, gas phase, 298.15 K, bond dissociation enthalpies in kcal/mol, from a machine-learned potential, ±0.6 kcal/mol)

CC(=O)Oc1ccc(C(N)=O)nc1 + CCl (chloromethane) -> COc1ccc(C(N)=O)nc1 + CC(=O)Cl (acetyl chloride)
Broken: O-C in CC(=O)Oc1ccc(C(N)=O)nc1 76.8, C-Cl in CCl (chloromethane) 83.6
Formed: O-C in COc1ccc(C(N)=O)nc1 66.7, C-Cl in CC(=O)Cl (acetyl chloride) 84.2
ΔH = 160.4 - 150.9 = 9.5 kcal/mol

C=Cc1ccc(N)cc1 + BrBr (bromine) -> C=CBr + Nc1ccc(Br)cc1
Broken: C-C in C=Cc1ccc(N)cc1 116.9, Br-Br in BrBr (bromine) 46.0
Formed: C-Br in C=CBr 79.8, C-Br in Nc1ccc(Br)cc1 83.0
ΔH = 162.9 - 162.8 = 0.1 kcal/mol